A relaxed molecule: computed positions (Å); atoms in the order of the SMILES, hydrogens last

{"atoms": ["C", "O", "C", "C", "C", "C", "C", "C", "C", "C", "C", "O", "C", "F", "F", "F", "C", "C", "H", "H", "H", "H", "H", "H", "H", "H", "H", "H", "H", "H", "H"],
 "positions": [[1.437, -3.815, -3.298], [0.709, -4.13, -2.128], [0.25, -3.084, -1.391], [-0.439, -3.418, -0.224], [-0.938, -2.422, 0.596], [-0.77, -1.071, 0.277], [-1.34, -0.01, 1.154], [-0.867, 0.136, 2.568], [-0.49, 1.177, 1.54], [-1.108, 2.508, 1.608], [-0.539, 3.64, 1.211], [0.742, 3.612, 0.666], [1.294, 4.812, 0.422], [1.411, 5.553, 1.525], [0.579, 5.53, -0.45], [2.495, 4.615, -0.085], [-0.083, -0.754, -0.887], [0.431, -1.745, -1.725], [2.334, -3.24, -3.061], [1.721, -4.765, -3.739], [0.825, -3.254, -4.007], [-0.564, -4.463, 0.022], [-1.464, -2.691, 1.503], [-2.388, 0.213, 0.989], [-0.083, -0.528, 2.902], [-1.586, 0.42, 3.323], [0.532, 1.152, 1.191], [-2.113, 2.588, 2.003], [-1.009, 4.609, 1.26], [0.063, 0.285, -1.152], [0.963, -1.459, -2.618]]}

SMILES: COc1ccc([C@H]2C[C@@H]2/C=C\OC(F)(F)F)cc1